# Calculated conformers (gas phase, atoms numbered as in the SMILES, hydrogens last, from a machine-learned potential, ±0.4 kJ/mol)

## CC(=O)O[C@@H]1CCC[C@H]1C

| conformer | shape | energy above the lowest (kJ/mol) |
| --- | --- | --- |
| 1 | C1-C2-O4-C5 -179°; C2-O4-C5-C6 -170° | 0.00 |
| 2 | C1-C2-O4-C5 179°; C2-O4-C5-C6 -78° | 1.54 |
| 3 | C1-C2-O4-C5 180°; C2-O4-C5-C6 56° | 10.03 |
| 4 | C1-C2-O4-C5 -6°; C2-O4-C5-C6 -87° | 31.00 |
| 5 | C1-C2-O4-C5 9°; C2-O4-C5-C6 -163° | 31.05 |

## CC(=O)O[C@@H]1CCC[C@H]1C#N

| conformer | shape | energy above the lowest (kJ/mol) |
| --- | --- | --- |
| 1 | C1-C2-O4-C5 178°; C2-O4-C5-C6 -168° | 0.00 |
| 2 | C1-C2-O4-C5 180°; C2-O4-C5-C6 -168° | 0.23 |
| 3 | C1-C2-O4-C5 179°; C2-O4-C5-C6 -82° | 1.30 |
| 4 | C1-C2-O4-C5 -179°; C2-O4-C5-C6 -79° | 1.49 |
| 5 | C1-C2-O4-C5 -178°; C2-O4-C5-C6 -80° | 2.05 |

## CC(=O)O[C@@H]1CCC[C@H]1C(=O)N=[N+]=[N-]

| conformer | shape | energy above the lowest (kJ/mol) |
| --- | --- | --- |
| 1 | C1-C2-O4-C5 179°; C2-O4-C5-C6 -174°; C8-C9-C10-O11 74°; C9-C10-N12-N13 -180° | 0.00 |
| 2 | C1-C2-O4-C5 -179°; C2-O4-C5-C6 -84°; C8-C9-C10-O11 17°; C9-C10-N12-N13 -177° | 5.00 |
| 3 | C1-C2-O4-C5 -179°; C2-O4-C5-C6 -80°; C8-C9-C10-O11 101°; C9-C10-N12-N13 176° | 5.18 |
| 4 | C1-C2-O4-C5 -177°; C2-O4-C5-C6 -77°; C8-C9-C10-O11 101°; C9-C10-N12-N13 177° | 5.61 |

## CC(=O)O[C@@H]1CCC[C@@H]1C(C)=O

| conformer | shape | energy above the lowest (kJ/mol) |
| --- | --- | --- |
| 1 | C1-C2-O4-C5 -173°; C2-O4-C5-C6 -161°; C8-C9-C10-C11 150° | 0.00 |
| 2 | C1-C2-O4-C5 179°; C2-O4-C5-C6 -85°; C8-C9-C10-C11 -177° | 4.59 |
| 3 | C1-C2-O4-C5 178°; C2-O4-C5-C6 -163°; C8-C9-C10-C11 148° | 7.22 |
| 4 | C1-C2-O4-C5 -178°; C2-O4-C5-C6 -80°; C8-C9-C10-C11 -16° | 9.51 |
| 5 | C1-C2-O4-C5 -176°; C2-O4-C5-C6 -88°; C8-C9-C10-C11 40° | 11.23 |